Geometry and vibrations, computed (isolated molecules, Å, at the energy minimum)

O=C(O[C@H]1SCC[C@H]2NCSC[C@@H]21)[C@@H]1CCC[C@@H]2CCCN[C@H]21, C17H28N2O2S2:

51
O=C(O[C@H]1SCC[C@H]2NCSC[C@@H]21)[C@@H]1CCC[C@@H]2CCCN[C@H]21
H -0.480 2.751 -4.621
H 2.006 -0.226 -3.199
C -1.079 2.020 -4.078
H -0.541 0.343 3.155
O 1.267 1.342 0.645
H -1.905 0.515 0.729
H -0.750 0.255 -3.146
C 0.617 -2.765 2.615
C 1.278 2.400 -0.340
C 1.291 -1.745 3.524
H 3.595 0.260 -1.099
H -1.573 -4.198 1.702
H 0.483 -3.716 3.134
C -2.540 -1.317 0.060
C -2.744 -2.694 0.669
H -0.003 4.090 -2.238
H -0.752 -3.444 0.345
C -0.593 -0.910 1.420
H 0.681 -1.600 4.420
C 0.238 1.394 1.517
C 0.220 2.098 -1.419
H 1.931 0.323 3.456
C 1.462 -0.414 2.802
H 1.050 3.339 0.162
H 1.353 2.263 -3.236
H 2.126 -0.547 1.946
C -0.733 -2.258 2.127
H 1.350 -0.261 -1.565
C 0.116 0.121 2.313
O -0.532 2.324 1.567
H -0.455 1.351 -0.990
C 1.803 0.385 -2.321
H 0.046 -1.071 0.530
H -1.920 -1.416 -0.848
S -2.026 2.898 -2.785
C 3.121 0.955 -1.788
C 0.817 1.480 -2.691
H -1.381 -2.087 2.995
H 3.813 1.145 -2.608
H -3.175 -3.370 -0.071
N -1.919 -0.446 1.047
H 1.261 -2.964 1.751
H 2.263 -2.111 3.856
S 2.944 2.568 -0.960
H -3.454 -2.605 1.493
H -1.822 1.607 -4.756
N -0.203 0.976 -3.606
C -0.613 3.331 -1.741
H -1.027 3.759 -0.829
H -3.492 -0.880 -0.238
C -1.421 -3.245 1.190

Harmonic vibrations (cm^-1): 14, 18, 35, 62, 64, 85, 112, 131, 139, 154, 174, 191, 218, 221, 286, 294, 303, 310, 317, 337, 345, 360, 389, 403, 427, 432, 440, 475, 490, 496, 529, 531, 544, 574, 653, 685, 690, 709, 758, 763, 768, 787, 815, 821, 846, 850, 859, 874, 878, 894, 908, 920, 940, 948, 959, 986, 1009, 1016, 1021, 1038, 1043, 1058, 1082, 1083, 1092, 1099, 1115, 1124, 1128, 1147, 1150, 1156, 1164, 1171, 1174, 1197, 1199, 1233, 1235, 1248, 1254, 1268, 1271, 1278, 1287, 1295, 1305, 1307, 1317, 1320, 1323, 1326, 1332, 1339, 1349, 1366, 1371, 1372, 1376, 1380, 1388, 1390, 1392, 1403, 1408, 1417, 1471, 1477, 1484, 1486, 1487, 1493, 1495, 1496, 1504, 1505, 1505, 1510, 1771, 2878, 2909, 3004, 3007, 3016, 3018, 3025, 3026, 3036, 3039, 3040, 3044, 3056, 3064, 3065, 3070, 3071, 3081, 3087, 3089, 3092, 3093, 3095, 3107, 3120, 3126, 3491, 3529
Zero-point energy: 1172 kJ/mol
Entropy at 298.15 K (vibrations below 60 cm^-1 counted as 60): 629.2 J/(mol K)
Rotational constants (GHz): 0.312, 0.169, 0.138

O=C(O[C@H]1SCN(CCO)[C@H]2CCCCNC[C@H]12)[C@H]1CNCN1, C15H28N4O3S:

51
O=C(O[C@H]1SCN(CCO)[C@H]2CCCCNC[C@H]12)[C@H]1CNCN1
C 1.772 -1.242 2.227
H -2.682 2.692 -2.638
C -2.946 0.477 -2.778
C -3.314 1.962 -3.136
C 1.156 2.373 1.503
H 2.685 1.381 4.051
O 2.250 1.520 4.901
H 0.954 3.022 4.313
H -3.241 0.483 -6.015
H 0.330 1.841 5.461
C -0.306 0.931 -0.246
H -0.884 -0.242 1.439
N 1.283 1.178 2.289
H 2.025 0.176 0.660
C 2.186 -3.321 0.680
C -0.066 -1.552 -0.058
C -1.559 0.416 -2.196
H -0.974 -1.641 -0.660
C 1.812 -2.969 -0.758
H 3.443 -1.576 0.894
H -4.347 2.146 -2.847
H 1.210 3.260 2.131
H -0.631 1.497 3.173
H 0.931 -1.831 2.605
H -2.062 -0.462 -4.314
H 1.326 -3.739 1.209
H 3.384 -2.627 2.292
H -0.112 -2.363 0.667
O -0.566 0.110 -2.810
O -1.574 0.788 -0.907
H 1.216 -3.794 -1.175
H 2.916 -4.131 0.630
H 2.723 -2.899 -1.353
H -4.668 0.633 -4.975
S -0.431 2.534 0.591
N -3.201 2.046 -4.586
H 0.286 0.102 3.763
N 1.147 -1.679 -0.852
H 2.280 -0.844 3.107
C -3.580 0.702 -5.006
H -2.228 2.194 -4.828
N -3.016 -0.252 -4.041
H 0.482 0.961 -0.998
H 0.968 -1.427 -1.813
C 0.371 1.136 3.433
H 1.969 2.409 0.779
H -3.643 0.087 -2.038
C 0.948 1.958 4.573
C 1.281 -0.021 1.434
C 2.768 -2.174 1.512
C -0.068 -0.229 0.710

Harmonic vibrations (cm^-1): 24, 31, 37, 48, 56, 72, 92, 105, 118, 139, 145, 179, 196, 219, 230, 252, 262, 274, 290, 311, 324, 330, 349, 365, 382, 415, 444, 454, 493, 506, 526, 537, 577, 583, 643, 665, 677, 699, 708, 731, 776, 785, 793, 832, 841, 846, 877, 894, 899, 902, 904, 918, 929, 948, 967, 975, 979, 990, 1007, 1032, 1038, 1048, 1069, 1079, 1093, 1101, 1104, 1112, 1125, 1129, 1140, 1152, 1162, 1184, 1190, 1211, 1220, 1224, 1240, 1248, 1254, 1266, 1269, 1283, 1296, 1302, 1305, 1313, 1320, 1331, 1332, 1340, 1368, 1376, 1377, 1379, 1381, 1383, 1396, 1399, 1403, 1405, 1408, 1414, 1442, 1469, 1474, 1484, 1487, 1491, 1500, 1502, 1506, 1508, 1516, 1522, 1525, 1526, 1774, 2952, 2999, 3006, 3020, 3027, 3029, 3031, 3039, 3054, 3056, 3057, 3063, 3068, 3074, 3076, 3079, 3084, 3092, 3098, 3106, 3110, 3128, 3131, 3136, 3500, 3502, 3557, 3756
Zero-point energy: 1180 kJ/mol
Entropy at 298.15 K (vibrations below 60 cm^-1 counted as 60): 649.8 J/(mol K)
Rotational constants (GHz): 0.380, 0.140, 0.108

O=C(O[C@H]1SCN(CCO)[C@H]2CCCCNC[C@@H]12)[C@@H]1CNCN1, C15H28N4O3S:

51
O=C(O[C@H]1SCN(CCO)[C@H]2CCCCNC[C@@H]12)[C@@H]1CNCN1
H 1.132 2.196 -1.108
H -2.736 0.844 -3.174
O -2.936 1.653 -3.661
H 3.144 -4.142 1.398
C -2.369 0.469 0.884
C -1.334 -0.081 -0.104
H -1.819 3.274 -4.150
H 2.410 -3.329 0.009
C 0.148 -0.482 -2.699
H 0.401 2.833 1.014
H 1.095 -4.862 2.088
H 1.980 2.084 1.134
C -1.938 1.651 1.747
H 2.856 0.691 -0.530
H -0.338 1.361 -4.278
C 2.279 -3.578 1.062
H -0.877 -3.742 1.784
C -1.870 2.527 -3.359
H -1.202 1.921 -0.858
N 1.049 -4.357 1.210
C 0.032 -3.336 1.344
C 2.061 -2.279 1.889
H -0.193 -2.939 0.349
H -2.787 1.958 2.360
H -2.061 3.056 -2.419
N 0.633 -2.326 2.229
H -1.862 -0.738 -0.797
N 0.444 0.961 1.999
C 2.439 -1.037 1.113
H -2.694 -0.349 1.532
C 0.924 1.873 0.955
H -1.037 0.635 3.410
O 1.676 -0.903 0.010
C -0.768 1.409 2.687
S 1.944 -0.173 -2.514
C 1.876 0.286 -0.777
H -0.106 -1.328 -2.062
H 0.214 -1.407 2.125
C -0.624 0.999 -0.943
H -3.252 0.781 0.320
C -0.556 1.767 -3.290
H -0.594 2.336 3.253
N -0.690 0.638 -2.373
H 0.003 -0.769 -3.738
H 2.670 -2.266 2.792
H 1.177 0.852 2.687
H -0.600 -0.684 0.415
H -1.719 2.510 1.110
C 0.812 1.352 -0.488
H 0.265 2.445 -3.029
O 3.299 -0.258 1.442

Harmonic vibrations (cm^-1): 29, 37, 45, 63, 77, 80, 102, 106, 132, 148, 163, 180, 188, 197, 230, 240, 263, 284, 300, 313, 322, 333, 365, 390, 407, 430, 431, 452, 482, 508, 513, 537, 557, 605, 626, 662, 693, 701, 720, 756, 770, 782, 822, 827, 837, 849, 877, 888, 892, 898, 908, 913, 944, 947, 954, 966, 975, 998, 1004, 1008, 1022, 1029, 1043, 1079, 1088, 1102, 1119, 1128, 1133, 1136, 1147, 1155, 1164, 1190, 1192, 1213, 1215, 1230, 1243, 1257, 1268, 1276, 1288, 1291, 1309, 1312, 1318, 1324, 1328, 1337, 1338, 1342, 1362, 1365, 1371, 1375, 1384, 1388, 1394, 1396, 1406, 1415, 1428, 1434, 1447, 1458, 1473, 1478, 1482, 1488, 1495, 1498, 1503, 1505, 1507, 1515, 1526, 1532, 1776, 2958, 2995, 3004, 3005, 3006, 3018, 3023, 3037, 3050, 3052, 3053, 3059, 3070, 3070, 3073, 3080, 3080, 3084, 3095, 3097, 3108, 3132, 3139, 3183, 3487, 3510, 3534, 3741
Zero-point energy: 1181 kJ/mol
Entropy at 298.15 K (vibrations below 60 cm^-1 counted as 60): 640.4 J/(mol K)
Rotational constants (GHz): 0.347, 0.189, 0.166

O=C(O[C@H]1SCN(CCO)[C@@H]2CCCCNC[C@H]12)[C@H]1CNCN1, C15H28N4O3S:

51
O=C(O[C@H]1SCN(CCO)[C@@H]2CCCCNC[C@H]12)[C@H]1CNCN1
C 3.856 -0.822 -1.251
H -3.659 -0.517 2.541
H 0.400 1.436 0.345
C -3.175 -0.571 3.517
H 1.788 1.298 -1.596
H 3.461 0.380 1.567
C 1.424 -0.721 -2.213
C 1.727 -0.194 0.732
C -1.887 -1.442 3.425
H -4.053 -3.297 5.024
H 3.761 1.313 -1.086
C 0.957 0.595 -1.559
H -2.975 0.442 3.853
H 1.115 -1.592 -1.630
C -1.326 0.485 -2.348
S -2.120 0.353 -0.695
H -1.154 -0.525 -2.717
N -4.055 -1.281 4.440
O -1.565 -2.617 1.341
N 2.958 0.584 0.719
H -3.776 -1.057 5.389
H 1.409 -0.250 1.772
C 0.589 0.441 -0.066
C -1.472 -1.605 1.984
H 4.888 0.575 0.012
H 1.865 -1.229 0.395
H -1.591 2.962 -3.785
H -2.071 0.958 -2.984
H -1.034 2.835 -1.324
C -0.673 -0.387 0.113
H 3.129 -1.677 -3.070
H 3.633 -1.685 -0.618
H -1.976 -3.471 3.455
H -1.061 -0.966 3.956
H -4.238 -2.989 3.282
C -3.730 -2.670 4.197
H -0.152 5.179 -2.843
C -0.676 3.382 -3.372
H 3.209 0.069 -3.086
C 3.890 0.462 -0.412
H 0.110 3.262 -4.121
H 4.868 -0.984 -1.628
H -0.546 -1.407 -0.245
N -2.261 -2.705 4.053
C 2.929 -0.789 -2.468
O -0.960 4.749 -3.127
O -0.991 -0.436 1.509
C -0.282 2.648 -2.099
N -0.097 1.226 -2.364
H 0.665 3.054 -1.736
H 0.927 -0.803 -3.179

Harmonic vibrations (cm^-1): 13, 22, 27, 41, 46, 61, 64, 72, 109, 120, 131, 168, 188, 213, 216, 233, 250, 265, 278, 287, 308, 310, 327, 340, 354, 370, 390, 437, 463, 483, 493, 518, 546, 561, 612, 646, 669, 692, 706, 720, 757, 774, 795, 806, 828, 839, 864, 878, 882, 903, 904, 925, 949, 961, 971, 990, 1006, 1022, 1026, 1034, 1037, 1045, 1076, 1092, 1097, 1099, 1118, 1120, 1127, 1137, 1148, 1157, 1160, 1162, 1182, 1209, 1216, 1227, 1230, 1240, 1268, 1275, 1277, 1299, 1304, 1313, 1318, 1323, 1326, 1329, 1339, 1348, 1360, 1362, 1365, 1379, 1381, 1389, 1394, 1399, 1401, 1407, 1423, 1429, 1442, 1463, 1476, 1481, 1484, 1489, 1494, 1506, 1507, 1518, 1519, 1522, 1526, 1537, 1796, 2983, 3006, 3010, 3014, 3016, 3031, 3035, 3038, 3049, 3050, 3056, 3062, 3065, 3073, 3074, 3077, 3087, 3090, 3094, 3097, 3108, 3116, 3135, 3143, 3510, 3524, 3576, 3844
Zero-point energy: 1178 kJ/mol
Entropy at 298.15 K (vibrations below 60 cm^-1 counted as 60): 669.8 J/(mol K)
Rotational constants (GHz): 0.327, 0.138, 0.110

O=C(O[C@H]1Sc2[nH]nnc2[C@H]2CCCCC[C@H]12)c1ccccc1, C17H19N3O2S:

42
O=C(O[C@H]1Sc2[nH]nnc2[C@H]2CCCCC[C@H]12)c1ccccc1
C 0.938 1.692 -4.361
C -0.105 -0.518 0.899
C 1.066 0.475 -2.223
C 0.922 1.751 -2.968
O 1.230 -0.602 -2.733
H -3.963 -0.230 2.287
H -2.650 -0.962 4.144
H 4.413 -2.377 2.287
C 0.769 2.976 -2.318
H 0.519 5.089 -2.566
C -0.103 -1.735 1.855
H -0.531 -2.170 3.906
H -0.042 0.385 1.512
C 2.472 -1.645 1.787
C -1.369 -0.447 0.022
C -2.893 -0.336 2.100
N 1.556 -3.305 2.926
N 3.412 -2.441 2.342
C 1.281 -2.209 2.161
H -2.745 -2.270 2.987
H 1.058 0.731 -4.840
H -2.773 -1.947 0.696
H 0.759 3.013 -1.240
C -2.686 -0.858 0.678
S 2.713 -0.267 0.764
H -1.462 0.576 -0.343
H -3.490 -0.505 0.031
C -0.799 -1.395 3.187
C 0.650 4.080 -4.456
C 0.801 2.856 -5.103
C -2.317 -1.277 3.153
H 1.140 -1.377 -0.671
H -0.361 -0.462 3.555
H 0.545 4.986 -5.035
C 1.091 -0.481 -0.053
O 0.975 0.669 -0.882
H -2.463 0.666 2.204
H 0.812 2.812 -6.183
N 2.843 -3.442 3.042
C 0.635 4.138 -3.066
H -0.636 -2.565 1.379
H -1.214 -1.074 -0.863

Harmonic vibrations (cm^-1): 5, 24, 36, 48, 52, 85, 109, 145, 161, 184, 207, 217, 236, 271, 287, 316, 333, 356, 372, 401, 410, 413, 443, 456, 461, 503, 520, 534, 539, 599, 624, 681, 692, 697, 716, 724, 763, 783, 809, 814, 838, 847, 867, 878, 906, 924, 960, 973, 1002, 1005, 1015, 1016, 1018, 1025, 1044, 1050, 1061, 1068, 1088, 1097, 1104, 1129, 1138, 1147, 1163, 1176, 1186, 1195, 1222, 1228, 1236, 1252, 1272, 1288, 1299, 1317, 1328, 1335, 1337, 1343, 1350, 1353, 1374, 1375, 1384, 1395, 1400, 1405, 1408, 1486, 1489, 1493, 1498, 1500, 1504, 1512, 1530, 1597, 1633, 1652, 1789, 3013, 3015, 3017, 3021, 3025, 3034, 3039, 3065, 3070, 3074, 3087, 3089, 3104, 3186, 3197, 3206, 3215, 3222, 3665
Zero-point energy: 902 kJ/mol
Entropy at 298.15 K (vibrations below 60 cm^-1 counted as 60): 598.4 J/(mol K)
Rotational constants (GHz): 0.415, 0.142, 0.116

O=C(O[C@H]1Sc2[nH]nnc2[C@@H]2CCCCC[C@@H]12)c1ccccc1, C17H19N3O2S:

42
O=C(O[C@H]1Sc2[nH]nnc2[C@@H]2CCCCC[C@@H]12)c1ccccc1
H 0.441 1.589 1.909
H 1.615 -1.277 -0.301
C -0.641 0.901 5.557
C 0.147 1.399 2.930
H 0.400 0.192 -3.790
H 0.828 -3.627 -2.050
C -0.282 -0.978 -1.261
H -1.847 -0.678 4.717
H 2.909 -0.502 -2.188
C -1.329 -0.480 2.143
C 0.274 0.404 -1.661
C 2.239 -0.613 -3.045
C 1.774 -2.064 -3.178
H 0.935 0.729 -0.851
S -2.910 -0.122 -0.691
C -2.143 1.245 -1.436
H 0.882 -2.075 -3.810
H -0.945 0.710 6.576
H -3.671 2.723 -1.616
C 1.087 0.386 -2.961
C -0.751 0.369 3.212
O -2.180 -1.316 2.309
N -0.674 2.667 -2.285
C 0.647 2.178 3.966
C -1.352 -0.902 -0.173
H 2.828 -0.352 -3.926
H 2.525 -2.645 -3.715
N -2.718 2.430 -1.737
O -0.782 -0.210 0.933
H 2.407 -3.183 -1.451
C 0.850 -1.897 -0.771
H 1.463 1.398 -3.111
H 1.338 2.979 3.750
C -0.828 1.404 -1.791
H -1.656 -1.900 0.137
C 1.480 -2.772 -1.854
N -1.817 3.286 -2.259
C -1.146 0.122 4.526
H -0.774 -1.429 -2.129
C 0.255 1.929 5.277
H 0.476 -2.553 0.019
H 0.645 2.537 6.081

Harmonic vibrations (cm^-1): 19, 26, 39, 55, 65, 90, 111, 147, 155, 162, 192, 236, 256, 261, 276, 312, 329, 353, 400, 410, 412, 424, 428, 449, 466, 498, 529, 532, 540, 624, 672, 688, 697, 702, 714, 719, 747, 773, 795, 818, 827, 853, 867, 877, 920, 932, 955, 960, 976, 1001, 1016, 1017, 1018, 1033, 1044, 1046, 1051, 1060, 1091, 1093, 1098, 1123, 1142, 1145, 1159, 1176, 1195, 1198, 1207, 1230, 1240, 1270, 1284, 1295, 1299, 1305, 1323, 1331, 1336, 1344, 1348, 1350, 1367, 1372, 1382, 1391, 1395, 1407, 1409, 1486, 1490, 1491, 1495, 1503, 1508, 1513, 1530, 1591, 1633, 1652, 1783, 3008, 3020, 3023, 3026, 3029, 3035, 3039, 3061, 3071, 3077, 3085, 3092, 3102, 3186, 3197, 3205, 3214, 3217, 3663
Zero-point energy: 903 kJ/mol
Entropy at 298.15 K (vibrations below 60 cm^-1 counted as 60): 596.6 J/(mol K)
Rotational constants (GHz): 0.337, 0.168, 0.147